Acidities, computed (gas phase, 298.15 K, ±2 kJ/mol)

O=[N+]([O-])c1nccc(O)n1

{"ion_formed": "O=[N+]([O-])c1nccc([O-])n1", "atom": "O", "deprotonation_enthalpy_kj_per_mol": 1348}

O=[N+]([O-])c1nccc(S)n1

{"ion_formed": "O=[N+]([O-])c1nccc([S-])n1", "atom": "S", "deprotonation_enthalpy_kj_per_mol": 1327}

OCc1ccnc(Br)n1

{"ion_formed": "[O-]Cc1ccnc(Br)n1", "atom": "O", "deprotonation_enthalpy_kj_per_mol": 1496}

OCc1ccnc(C(F)(F)F)n1

{"ion_formed": "[O-]Cc1ccnc(C(F)(F)F)n1", "atom": "O", "deprotonation_enthalpy_kj_per_mol": 1490}

OCc1ccnc(C2CC2)n1

{"ion_formed": "[O-]Cc1ccnc(C2CC2)n1", "atom": "O", "deprotonation_enthalpy_kj_per_mol": 1526}

OCc1ccnc(CO)n1

{"ion_formed": "[O-]Cc1ccnc(CO)n1", "atom": "O", "deprotonation_enthalpy_kj_per_mol": 1504}
{"ion_formed": "[O-]Cc1nccc(CO)n1", "atom": "O", "deprotonation_enthalpy_kj_per_mol": 1551}

OCc1nccc(-c2ccccc2)n1

{"ion_formed": "[O-]Cc1nccc(-c2ccccc2)n1", "atom": "O", "deprotonation_enthalpy_kj_per_mol": 1565}

OCc1nccc(Cl)n1

{"ion_formed": "[O-]Cc1nccc(Cl)n1", "atom": "O", "deprotonation_enthalpy_kj_per_mol": 1549}

OCc1nccc(O)n1

{"ion_formed": "[O-]c1ccnc(CO)n1", "atom": "O", "deprotonation_enthalpy_kj_per_mol": 1385}
{"ion_formed": "[O-]Cc1nccc(O)n1", "atom": "O", "deprotonation_enthalpy_kj_per_mol": 1566}

Oc1ccnc(-c2ccccc2)n1

{"ion_formed": "[O-]c1ccnc(-c2ccccc2)n1", "atom": "O", "deprotonation_enthalpy_kj_per_mol": 1402}

Oc1ccnc(C(F)(F)F)n1

{"ion_formed": "[O-]c1ccnc(C(F)(F)F)n1", "atom": "O", "deprotonation_enthalpy_kj_per_mol": 1370}

Oc1ccnc(Cl)n1

{"ion_formed": "[O-]c1ccnc(Cl)n1", "atom": "O", "deprotonation_enthalpy_kj_per_mol": 1377}